## Conformers, computed (gas phase, atoms numbered as in the SMILES, hydrogens last, from a machine-learned potential, ±0.004 eV)

### O=C(O[C@@H]1CCO[C@H]2CCCC[C@H]2C1)c1cccnc1

conformer  shape                                                                                          ΔE (eV)
1          O1-C2-O3-C4 -1°; C2-O3-C4-C5 -79°; O1-C2-C15-C16 178°; O7 on C8 axial; C14 on C13 equatorial   0.000
2          O1-C2-O3-C4 2°; C2-O3-C4-C5 -158°; O1-C2-C15-C16 -178°; O7 on C8 axial; C14 on C13 equatorial  0.000
3          O1-C2-O3-C4 2°; C2-O3-C4-C5 -152°; O1-C2-C15-C16 1°; O7 on C8 axial; C14 on C13 equatorial     0.006
4          O1-C2-O3-C4 2°; C2-O3-C4-C5 -154°; O1-C2-C15-C16 178°; O7 on C8 axial; C14 on C13 equatorial   0.022
5          O1-C2-O3-C4 -1°; C2-O3-C4-C5 61°; O1-C2-C15-C16 -1°; O7 on C8 axial; C14 on C13 equatorial     0.054

### O=C(O[C@@H]1CCOC[C@@H]2CCCC[C@@H]2C1)C1CCCC1

conformer  shape                                                                                         ΔE (eV)
1          O1-C2-O3-C4 2°; C2-O3-C4-C5 -162°; O1-C2-C16-C17 133°; C8 on C9 axial; C15 on C14 equatorial  0.000
2          O1-C2-O3-C4 0°; C2-O3-C4-C5 70°; O1-C2-C16-C17 -19°; C8 on C9 axial; C15 on C14 equatorial    0.075
3          O1-C2-O3-C4 -1°; C2-O3-C4-C5 -155°; O1-C2-C16-C17 99°                                         0.101
4          O1-C2-O3-C4 -1°; C2-O3-C4-C5 -73°; O1-C2-C16-C17 -31°; C8 on C9 axial; C15 on C14 equatorial  0.116
5          O1-C2-O3-C4 3°; C2-O3-C4-C5 -154°; O1-C2-C16-C17 -102°                                        0.155

### O=C(O[C@@H]1CCOC[C@H]2CCCC[C@@H]2C1)C1CCCC1

conformer  shape                                                                                              ΔE (eV)
1          O1-C2-O3-C4 3°; C2-O3-C4-C5 -152°; O1-C2-C16-C17 20°; C8 on C9 equatorial; C15 on C14 equatorial   0.000
2          O1-C2-O3-C4 -1°; C2-O3-C4-C5 -83°; O1-C2-C16-C17 79°; C8 on C9 equatorial; C15 on C14 equatorial   0.004
3          O1-C2-O3-C4 1°; C2-O3-C4-C5 -149°; O1-C2-C16-C17 -11°; C8 on C9 equatorial; C15 on C14 equatorial  0.012
4          O1-C2-O3-C4 2°; C2-O3-C4-C5 -151°; O1-C2-C16-C17 55°; C8 on C9 equatorial; C15 on C14 equatorial   0.020
5          O1-C2-O3-C4 1°; C2-O3-C4-C5 -148°; O1-C2-C16-C17 110°; C8 on C9 equatorial; C15 on C14 equatorial  0.030

### O=C(O[C@@H]1CCOCN1)c1ccnc2c1CCCCC2

conformer  shape                                                                  ΔE (eV)
1          O1-C2-O3-C4 -2°; C2-O3-C4-C5 -170°; O1-C2-C10-C11 39°; O3 on C4 axial  0.000
2          O1-C2-O3-C4 3°; C2-O3-C4-C5 -87°; O1-C2-C10-C11 36°; O3 on C4 axial    0.069
3          O1-C2-O3-C4 -1°; C2-O3-C4-C5 -77°; O1-C2-C10-C11 147°                  0.073
4          O1-C2-O3-C4 1°; C2-O3-C4-C5 -82°; O1-C2-C10-C11 132°; O3 on C4 axial   0.092
5          O1-C2-O3-C4 -1°; C2-O3-C4-C5 -82°; O1-C2-C10-C11 132°; O3 on C4 axial  0.101

### O=C(O[C@@H]1CCOCO1)c1cn[nH]c1

conformer  shape                                                                        ΔE (eV)
1          O1-C2-O3-C4 4°; C2-O3-C4-C5 -158°; O1-C2-C10-C11 -179°; O3 on C4 equatorial  0.000
2          O1-C2-O3-C4 6°; C2-O3-C4-C5 -157°; O1-C2-C10-C11 1°; O3 on C4 equatorial     0.003
3          O1-C2-O3-C4 6°; C2-O3-C4-C5 -157°; O1-C2-C10-C11 -180°                       0.150
4          O1-C2-O3-C4 1°; C2-O3-C4-C5 -78°; O1-C2-C10-C11 -180°                        0.155
5          O1-C2-O3-C4 1°; C2-O3-C4-C5 -78°; O1-C2-C10-C11 1°                           0.161

### O=C(O[C@@H]1CCS1)N1CC[C@@H](/C=N/O)[C@@H](C(F)(F)F)CC1

conformer  shape                                                                                             ΔE (eV)
1          O1-C2-O3-C4 8°; C2-O3-C4-C5 173°; O1-C2-N8-C9 -3°; C10-C11-C12-N13 5°; C12-N13-O14-H33 178°       0.000
2          O1-C2-O3-C4 1°; C2-O3-C4-C5 -81°; O1-C2-N8-C9 0°; C10-C11-C12-N13 4°; C12-N13-O14-H33 178°        0.070
3          O1-C2-O3-C4 6°; C2-O3-C4-C5 176°; O1-C2-N8-C9 -176°; C10-C11-C12-N13 -123°; C12-N13-O14-H33 180°  0.140
4          O1-C2-O3-C4 2°; C2-O3-C4-C5 176°; O1-C2-N8-C9 0°; C10-C11-C12-N13 0°; C12-N13-O14-H33 -178°       0.159